**Conformers of CC(=O)N[C@H](N)C(=O)OCS(C)(=O)=O, calculated (gas phase, atoms numbered as in the SMILES, hydrogens last, from a machine-learned potential, ±0.004 eV)**

conformer: shape | ΔE (eV)
1: C1-C2-N4-C5 178°; C2-N4-C5-N6 -67°; N4-C5-N6-H20 -58°; N4-C5-C7-O8 8°; C5-C7-O9-C10 -157° | 0.000
2: C1-C2-N4-C5 176°; C2-N4-C5-N6 -147°; N4-C5-N6-H20 90°; N4-C5-C7-O8 145°; C5-C7-O9-C10 -160° | 0.051
3: C1-C2-N4-C5 176°; C2-N4-C5-N6 173°; N4-C5-N6-H20 -85°; N4-C5-C7-O8 -147°; C5-C7-O9-C10 167° | 0.064
4: C1-C2-N4-C5 -178°; C2-N4-C5-N6 -71°; N4-C5-N6-H20 -50°; N4-C5-C7-O8 25°; C5-C7-O9-C10 178° | 0.078
5: C1-C2-N4-C5 -168°; C2-N4-C5-N6 -178°; N4-C5-N6-H20 -172°; N4-C5-C7-O8 16°; C5-C7-O9-C10 175° | 0.082